## Reaction enthalpies from bond strengths (calculated, gas phase, 298.15 K, bond dissociation enthalpies in kJ/mol, ±2 kJ/mol)

COCCN=C(C)OC + CCl -> CCN=C(C)OC + COCCl: ΔH -9.3 kJ/mol
  broken: C-C in COCCN=C(C)OC 320.3, C-Cl in CCl 349.7
  formed: C-C in CCN=C(C)OC 330.3, C-Cl in COCCl 349.0